# Geometry, computed (isolated molecules, Å, at the energy minimum)

19
C5H11NO2
H -2.0288 1.4573 -0.8349
O 1.4313 -1.1343 -1.0984
H -1.2645 -1.1227 -1.0003
C -1.0747 1.0027 -0.5744
C -1.2206 -0.4508 -0.1446
H 1.5105 0.7227 0.5800
H -1.2215 1.7354 1.4457
H 0.3776 -2.5935 -0.0624
C 0.5644 0.5603 1.1005
H 2.0005 -1.7956 -1.4964
O -0.2332 1.1489 -1.7022
H 1.6971 -1.8114 0.8464
H 0.4486 0.4658 -1.6615
N -0.0368 -0.7282 0.6909
H -0.0040 2.5844 0.4750
H -2.1299 -0.5765 0.4466
C 0.8831 -1.6484 0.1386
C -0.4545 1.6165 0.6786
H 0.7552 0.5674 2.1729
SMILES: OCN1CC[C@@H](O)C1

18
C5H11NO
C 0.2071 -1.8200 0.2516
H -0.1387 1.7443 -1.5962
C 0.8682 0.5008 0.5024
C 1.1285 -0.8913 1.0767
O -1.0331 2.6857 -0.0727
C -0.5148 -0.8747 -0.7103
H 0.7595 -2.5887 -0.2840
H 0.8555 -0.9220 2.1290
H -1.8270 1.2411 -1.3315
H -1.5356 -1.1786 -0.9364
H -1.6081 2.4646 0.6642
N -0.4978 0.4022 -0.0044
H 0.9565 1.3022 1.2307
C -0.8921 1.5107 -0.8319
H -0.5115 -2.3172 0.8992
H 2.1777 -1.1672 0.9979
H 0.0408 -0.8037 -1.6592
H 1.5648 0.7120 -0.3251
SMILES: OCN1CCCC1

15
C4H8BrNO
C -1.2950 0.1154 0.0012
N -0.3569 1.1459 0.4669
O 0.0090 0.7432 1.8136
C 0.8304 0.8839 -0.3457
H 1.7015 1.3603 0.0923
H 0.6421 1.3105 -1.3302
H -0.2103 1.5265 2.3216
H -0.4685 -1.7425 0.7540
Br 1.6346 -1.1730 -2.1932
H -0.8390 -1.8010 -0.9702
C 0.9493 -0.6453 -0.4446
H 1.6723 -1.0439 0.2565
H -2.1171 0.0238 0.7034
C -0.4698 -1.1673 -0.1690
H -1.6825 0.4636 -0.9565
SMILES: ON1CC[C@@H](Br)C1

16
C4H9NOS
H -0.1755 -2.5979 2.0039
H -1.7073 -0.2356 0.6960
C 1.0098 0.6289 0.5212
C 0.3832 -0.7813 0.5636
H 0.9691 -1.4659 -0.0421
H 1.1293 1.0461 1.5207
O -0.0140 -0.0449 -2.0830
H -1.3993 -1.4633 -0.5510
H -0.6490 2.0342 0.3392
H 0.4771 2.1308 -1.0204
N -0.8490 0.5084 -1.0300
C -1.0023 -0.5782 -0.0623
S 0.3516 -1.3964 2.2677
H -0.5238 0.1634 -2.8683
C 0.0101 1.4575 -0.3092
H 1.9900 0.5941 0.0540
SMILES: ON1CC[C@@H](S)C1

25
C10H13NO
H 2.4744 3.4293 1.0900
H 2.1864 -0.2510 1.5690
H 0.5600 2.3512 -0.8424
H 1.0537 -1.1235 -2.3089
C 1.1328 -0.0034 1.4676
H -0.5911 -2.6334 -3.3592
H -0.2204 1.2995 2.5759
H -2.7963 -2.9996 -2.2956
C 0.0897 -1.2782 -1.8415
H -1.6972 -0.3407 0.8710
C -1.4494 -0.8380 -0.0591
C -2.3787 -1.6862 -0.6461
H -3.3386 -1.8417 -0.1739
C 0.3044 1.7716 0.0395
H 0.5521 -0.8427 1.8452
H 1.7171 0.2759 -0.5982
H -0.7774 1.8012 0.1793
C 0.8095 1.2991 2.2160
C -0.2003 -0.6214 -0.6476
C 0.7988 0.3080 -0.0145
H 1.4701 1.5130 3.0504
C -0.8376 -2.1311 -2.4342
O 2.3147 2.4979 0.9263
N 0.8980 2.3816 1.2294
C -2.0750 -2.3373 -1.8384
SMILES: ON1CC[C@@H](c2ccccc2)C1

28
C11H15NS
S -2.1222 2.7648 0.4025
C 0.3576 -1.4066 -0.5816
H -0.4356 -0.2835 -2.2229
H 0.3665 3.8712 0.1808
H 1.8872 -0.6417 0.7097
C 1.3138 -0.3175 -0.1746
C 1.5369 2.0378 0.3660
H 0.3168 0.5815 2.1418
H 2.2834 1.7361 1.1186
H -2.0047 -2.0610 -2.9306
C 0.6217 3.1300 0.9331
C -0.4791 -1.2201 -1.6831
H 1.0923 3.6481 1.7670
C 0.2884 -2.6044 0.1222
H -1.6451 2.2411 -0.7341
H 2.0685 2.3396 -0.5353
C -1.4207 -3.4161 -1.3692
C -0.5950 -3.6080 -0.2695
H 0.9277 -2.7542 0.9829
N 0.6269 0.9351 0.0793
C -0.2439 0.9025 1.2451
H -2.1068 -4.1934 -1.6747
H -1.0867 0.2314 1.0986
C -0.6474 2.3677 1.3868
H -0.9313 2.6106 2.4084
H 2.0322 -0.1406 -0.9785
C -1.3623 -2.2167 -2.0752
H -0.6391 -4.5339 0.2864
SMILES: S[C@@H]1CCN(Cc2ccccc2)C1